**Calculated heats of reaction (gas phase, 298.15 K, from a machine-learned potential, ±3 kJ/mol)**

reaction	heat of reaction (kJ/mol)
CC(=O)Oc1cnc(N(C)C)nc1 + ClCl = CN(C)c1ncc(OC(=O)CCl)cn1 + Cl	-94
CC(=O)Oc1cnc(O)nc1 + O = CC(=O)O + Oc1cnc(O)nc1	-5
CC(=O)Oc1cnc(OC(C)=O)nc1 + ClCl = CC(=O)Oc1ncc(OC(C)=O)c(Cl)n1 + Cl	-124
CC(=O)Oc1cnc(S(C)(=O)=O)nc1 + ClCl = CC(=O)Oc1cnc(S(=O)(=O)CCl)nc1 + Cl	-95
CC(=O)Oc1ncc(Br)cn1 + O[N+](=O)[O-] = CC(=O)Oc1ncc(Br)c([N+](=O)[O-])n1 + O	-88
CC(=O)Oc1ncc(C#N)cn1 + ClCl = CC(=O)Oc1ncc(C#N)c(Cl)n1 + Cl	-120
CC(=O)Oc1ncc(C(C)(C)C)cn1 + O[N+](=O)[O-] = CC(=O)Oc1ncc(C(C)(C)C)c([N+](=O)[O-])n1 + O	-94
CC(=O)Oc1ncc(C(C)C)cn1 + ClCl = CC(=O)Oc1ncc(C(C)(C)Cl)cn1 + Cl	-127
CC(=O)Oc1ncc(C(N)=O)cn1 + O[N+](=O)[O-] = CC(=O)Oc1ncc(C(N)=O)c([N+](=O)[O-])n1 + O	-96
CC(=O)Oc1ncc(C2CC2)cn1 + ClCl = CC(=O)Oc1ncc(C2CC2)c(Cl)n1 + Cl	-127
CC(=O)Oc1ncc(C=O)cn1 + O[N+](=O)[O-] = CC(=O)Oc1ncc(C=O)c([N+](=O)[O-])n1 + O	-91
CC(=O)Oc1ncc(CN)cn1 + O = CC(=O)O + NCc1cnc(O)nc1	-31